**Proton affinities (computed, gas phase, 298.15 K, ±1.9 kJ/mol)**

**Sc1ncsn1**

{"ion_formed": "Sc1nsc[nH+]1", "atom": "N", "proton_affinity_kj_per_mol": 858}
{"ion_formed": "Sc1ncs[nH+]1", "atom": "N", "proton_affinity_kj_per_mol": 846}
{"ion_formed": "[SH2+]c1ncsn1", "atom": "S", "proton_affinity_kj_per_mol": 739}

**CCC(=O)N(C)CF**

{"ion_formed": "CCC(=[OH+])N(C)CF", "atom": "O", "proton_affinity_kj_per_mol": 880}

**CC(CC=O)C(F)F**

{"ion_formed": "CC(CC=[OH+])C(F)F", "atom": "O", "proton_affinity_kj_per_mol": 791}

**CC(C)(C)CC(N)CO**

{"ion_formed": "CC(C)(C)CC([NH3+])CO", "atom": "N", "proton_affinity_kj_per_mol": 951}

**C=C(C)B(O)O**

{"ion_formed": "C=C(C)B(O)[OH2+]", "atom": "O", "proton_affinity_kj_per_mol": 761}

**O=Cc1ccnnn1**

{"ion_formed": "O=Cc1ccn[nH+]n1", "atom": "N", "proton_affinity_kj_per_mol": 852}
{"ion_formed": "O=Cc1cc[nH+]nn1", "atom": "N", "proton_affinity_kj_per_mol": 839}
{"ion_formed": "O=Cc1ccnn[nH+]1", "atom": "N", "proton_affinity_kj_per_mol": 838}
{"ion_formed": "[OH+]=Cc1ccnnn1", "atom": "O", "proton_affinity_kj_per_mol": 758}